# Acidities, computed (gas phase, 298.15 K, ±0.017 eV)

## acetonitrile (CC#N)

ion formed	atom	deprotonation enthalpy (eV)
[CH2-]C#N	C	16.247

## CC(C)CC#N

ion formed	atom	deprotonation enthalpy (eV)
CC(C)[CH-]C#N	C	16.232